Bond dissociation enthalpies (computed, isolated molecules, 298.15 K, some bonds left out, ±0.6 kcal/mol)

COC(=O)COc1cccc(C(C)(C)C)c1:

bond: radicals formed; bond dissociation enthalpy (kcal/mol)
- C-O: [CH2]C(=O)OC + CC(C)(C)c1cccc([O])c1; 59.2
- C-C: COC(=O)COc1cccc([C](C)C)c1 + methyl radical, [CH3]; 76.3
- C-C: CO[C]=O + [CH2]Oc1cccc(C(C)(C)C)c1; 88.3
- C-O: methyl radical, [CH3] + CC(C)(C)c1cccc(OCC([O])=O)c1; 88.9
- C-H: COC(=O)[CH]Oc1cccc(C(C)(C)C)c1 + hydrogen atom, [H]; 89.1
- C-C: COC(=O)COc1c[c]ccc1 + tert-butyl radical, C[C](C)C; 98.6
- C-H: [CH2]OC(=O)COc1cccc(C(C)(C)C)c1 + hydrogen atom, [H]; 99.7
- C-O: methoxy radical, C[O] + CC(C)(C)c1cccc(OC[C]=O)c1; 99.9
- C-H: [CH2]C(C)(C)c1cccc(OCC(=O)OC)c1 + hydrogen atom, [H]; 102.3
- C-O: COC(=O)C[O] + CC(C)(C)c1c[c]ccc1; 102.5
- C-H: COC(=O)COc1[c]c(C(C)(C)C)ccc1 + hydrogen atom, [H]; 110.5
- C-H: COC(=O)COc1c[c]cc(C(C)(C)C)c1 + hydrogen atom, [H]; 112.4
- C-H: COC(=O)COc1cc[c]c(C(C)(C)C)c1 + hydrogen atom, [H]; 112.4
- C-H: COC(=O)COc1[c]ccc(C(C)(C)C)c1 + hydrogen atom, [H]; 112.9

CC1CCC(=O)C(C(=O)O)C1:

- C-C: CC1C[CH]C(=O)CC1 + O=[C]O; 82.7
- C-H: CC1CCC(=O)[C](C(=O)O)C1 + hydrogen atom, [H]; 85.9
- C-C: methyl radical, [CH3] + O=C(O)C1C[CH]CCC1=O; 89.8
- C-H: CC1C[CH]C(=O)C(C(=O)O)C1 + hydrogen atom, [H]; 90.2
- C-H: C[C]1CCC(=O)C(C(=O)O)C1 + hydrogen atom, [H]; 97.7
- C-H: CC1[CH]CC(=O)C(C(=O)O)C1 + hydrogen atom, [H]; 99.4
- C-H: CC1[CH]C(C(=O)O)C(=O)CC1 + hydrogen atom, [H]; 99.6
- C-H: [CH2]C1CCC(=O)C(C(=O)O)C1 + hydrogen atom, [H]; 102.2
- C-O: CC1CCC(=O)C([C]=O)C1 + hydroxyl radical, [OH]; 109.2
- O-H: CC1CCC(=O)C(C([O])=O)C1 + hydrogen atom, [H]; 110.6

CC(=O)Nc1cccc(NC(=O)CC(=O)O)c1:

- C-N: acetyl radical, C[C]=O + [NH]c1cccc(NC(=O)CC(=O)O)c1; 83.7
- C-C: CC(=O)Nc1cccc(N[C]=O)c1 + [CH2]C(=O)O; 84.1
- C-C: methyl radical, [CH3] + O=[C]Nc1cccc(NC(=O)CC(=O)O)c1; 87.8
- C-N: CC(=O)Nc1cccc([NH])c1 + O=[C]CC(=O)O; 88.0
- C-C: [CH2]C(=O)Nc1cccc(NC(C)=O)c1 + O=[C]O; 89.2
- C-H: CC(=O)Nc1cccc(NC(=O)[CH]C(=O)O)c1 + hydrogen atom, [H]; 92.2
- N-H: CC(=O)[N]c1cccc(NC(=O)CC(=O)O)c1 + hydrogen atom, [H]; 97.2
- C-H: [CH2]C(=O)Nc1cccc(NC(=O)CC(=O)O)c1 + hydrogen atom, [H]; 97.9
- N-H: CC(=O)Nc1cccc([N]C(=O)CC(=O)O)c1 + hydrogen atom, [H]; 98.7
- C-N: CC([NH])=O + O=C(O)CC(=O)Nc1c[c]ccc1; 110.5
- O-H: CC(=O)Nc1cccc(NC(=O)CC([O])=O)c1 + hydrogen atom, [H]; 112.1
- C-H: CC(=O)Nc1c[c]cc(NC(=O)CC(=O)O)c1 + hydrogen atom, [H]; 112.8
- C-H: CC(=O)Nc1[c]c(NC(=O)CC(=O)O)ccc1 + hydrogen atom, [H]; 113.3
- C-N: CC(=O)Nc1c[c]ccc1 + [NH]C(=O)CC(=O)O; 113.8
- C-H: CC(=O)Nc1[c]ccc(NC(=O)CC(=O)O)c1 + hydrogen atom, [H]; 114.1
- C-H: CC(=O)Nc1cc[c]c(NC(=O)CC(=O)O)c1 + hydrogen atom, [H]; 114.2

NCCCCC(=O)O:

- C-C: [CH2]N + [CH2]CCC(=O)O; 82.3
- C-N: amino radical, [NH2] + [CH2]CCCC(=O)O; 85.6
- C-C: [CH2]CCN + [CH2]C(=O)O; 86.2
- C-C: [CH2]CN + [CH2]CC(=O)O; 89.7
- C-H: N[CH]CCCC(=O)O + hydrogen atom, [H]; 91.2
- C-C: [CH2]CCCN + O=[C]O; 93.6
- C-H: NCCC[CH]C(=O)O + hydrogen atom, [H]; 94.4
- C-H: NCC[CH]CC(=O)O + hydrogen atom, [H]; 97.8
- N-H: [NH]CCCCC(=O)O + hydrogen atom, [H]; 99.3
- C-H: NC[CH]CCC(=O)O + hydrogen atom, [H]; 99.5
- O-H: NCCCCC([O])=O + hydrogen atom, [H]; 109.3
- C-O: NCCCC[C]=O + hydroxyl radical, [OH]; 109.6

CCC(O)C(=O)Cc1ccc(OC)cc1:

- C-O: CCC(O)C(=O)Cc1ccc([O])cc1 + methyl radical, [CH3]; 65.2
- C-C: ethyl radical, [CH2]C + COc1ccc(CC(=O)[CH]O)cc1; 72.1
- C-C: CCC(O)[C]=O + [CH2]c1ccc(OC)cc1; 73.9
- C-H: CC[C](O)C(=O)Cc1ccc(OC)cc1 + hydrogen atom, [H]; 77.7
- C-H: CCC(O)C(=O)[CH]c1ccc(OC)cc1 + hydrogen atom, [H]; 81.4
- C-C: CC[CH]O + COc1ccc(C[C]=O)cc1; 83.0
- C-O: CC[CH]C(=O)Cc1ccc(OC)cc1 + hydroxyl radical, [OH]; 89.3
- C-C: methyl radical, [CH3] + [CH2]C(O)C(=O)Cc1ccc(OC)cc1; 90.5
- C-H: [CH2]Oc1ccc(CC(=O)C(O)CC)cc1 + hydrogen atom, [H]; 97.8
- C-C: [CH2]C(=O)C(O)CC + COc1cc[c]cc1; 97.9
- C-H: C[CH]C(O)C(=O)Cc1ccc(OC)cc1 + hydrogen atom, [H]; 99.3
- C-H: [CH2]CC(O)C(=O)Cc1ccc(OC)cc1 + hydrogen atom, [H]; 101.3
- C-O: CCC(O)C(=O)Cc1cc[c]cc1 + methoxy radical, C[O]; 102.1
- O-H: CCC([O])C(=O)Cc1ccc(OC)cc1 + hydrogen atom, [H]; 106.2
- C-H: CCC(O)C(=O)Cc1c[c]c(OC)cc1 + hydrogen atom, [H]; 112.7
- C-H: CCC(O)C(=O)Cc1[c]cc(OC)cc1 + hydrogen atom, [H]; 112.8

C#CC(O)C(=O)OCN(C)C:

- C-C: C#C[CH]O + CN(C)CO[C]=O; 74.3
- C-H: C#C[C](O)C(=O)OCN(C)C + hydrogen atom, [H]; 75.6
- C-O: C#C[CH]C(=O)OCN(C)C + hydroxyl radical, [OH]; 79.1
- C-N: C#CC(O)C(=O)OC[N]C + methyl radical, [CH3]; 82.3
- C-N: C#CC(O)C(=O)O[CH2] + C[N]C; 85.1
- C-H: C#CC(O)C(=O)OCN([CH2])C + hydrogen atom, [H]; 94.0
- C-H: C#CC(O)C(=O)O[CH]N(C)C + hydrogen atom, [H]; 96.7
- C-O: C#CC(O)[C]=O + CN(C)C[O]; 101.9
- C-C: [C]#C + CN(C)COC(=O)[CH]O; 106.1
- O-H: C#CC([O])C(=O)OCN(C)C + hydrogen atom, [H]; 111.4
- C-H: [C]#CC(O)C(=O)OCN(C)C + hydrogen atom, [H]; 133.3